Computed dissociation curves (isolated molecules, molecules kept rigid in the shapes that they have in contact, zero with the same shapes far apart, ±0.1 kcal/mol):

O=[N+]([O-])CCl and bromomethane (CBr), N···Br:

{"distance_angstrom": 3.05, "interaction_energy_kcal_per_mol": -2.5}
{"distance_angstrom": 3.25, "interaction_energy_kcal_per_mol": -4.5}
{"distance_angstrom": 3.45, "interaction_energy_kcal_per_mol": -4.9}
{"distance_angstrom": 3.65, "interaction_energy_kcal_per_mol": -4.7}
{"distance_angstrom": 3.85, "interaction_energy_kcal_per_mol": -4.1}
{"distance_angstrom": 4.15, "interaction_energy_kcal_per_mol": -3.2}
{"distance_angstrom": 4.45, "interaction_energy_kcal_per_mol": -2.5}
{"distance_angstrom": 4.95, "interaction_energy_kcal_per_mol": -1.6}
{"distance_angstrom": 5.45, "interaction_energy_kcal_per_mol": -1.0}
{"distance_angstrom": 6.45, "interaction_energy_kcal_per_mol": -0.5}
{"distance_angstrom": 7.45, "interaction_energy_kcal_per_mol": -0.3}
{"distance_angstrom": 9.45, "interaction_energy_kcal_per_mol": -0.1}

[SiH3][C@@H]1COCO1 and trimethylamine (CN(C)C), Si···N:

{"distance_angstrom": 2.39, "interaction_energy_kcal_per_mol": -3.7}
{"distance_angstrom": 2.59, "interaction_energy_kcal_per_mol": -7.1}
{"distance_angstrom": 2.79, "interaction_energy_kcal_per_mol": -7.9}
{"distance_angstrom": 2.99, "interaction_energy_kcal_per_mol": -7.4}
{"distance_angstrom": 3.19, "interaction_energy_kcal_per_mol": -6.4}
{"distance_angstrom": 3.49, "interaction_energy_kcal_per_mol": -4.7}
{"distance_angstrom": 3.79, "interaction_energy_kcal_per_mol": -3.2}
{"distance_angstrom": 4.29, "interaction_energy_kcal_per_mol": -1.6}
{"distance_angstrom": 4.79, "interaction_energy_kcal_per_mol": -0.8}
{"distance_angstrom": 5.79, "interaction_energy_kcal_per_mol": -0.1}
{"distance_angstrom": 6.79, "interaction_energy_kcal_per_mol": 0.0}
{"distance_angstrom": 8.79, "interaction_energy_kcal_per_mol": 0.0}

Clc1cccs1 and acetamide (CC(N)=O), S···O:

{"distance_angstrom": 2.72, "interaction_energy_kcal_per_mol": -3.4}
{"distance_angstrom": 2.92, "interaction_energy_kcal_per_mol": -4.9}
{"distance_angstrom": 3.12, "interaction_energy_kcal_per_mol": -5.3}
{"distance_angstrom": 3.32, "interaction_energy_kcal_per_mol": -5.0}
{"distance_angstrom": 3.52, "interaction_energy_kcal_per_mol": -4.5}
{"distance_angstrom": 3.82, "interaction_energy_kcal_per_mol": -3.7}
{"distance_angstrom": 4.12, "interaction_energy_kcal_per_mol": -2.9}
{"distance_angstrom": 4.62, "interaction_energy_kcal_per_mol": -1.9}
{"distance_angstrom": 5.12, "interaction_energy_kcal_per_mol": -1.2}
{"distance_angstrom": 6.12, "interaction_energy_kcal_per_mol": -0.5}
{"distance_angstrom": 7.12, "interaction_energy_kcal_per_mol": -0.3}
{"distance_angstrom": 9.12, "interaction_energy_kcal_per_mol": -0.1}

C=CC(=C)Cl and chloroform (ClC(Cl)Cl), Cl···Cl:

{"distance_angstrom": 3.68, "interaction_energy_kcal_per_mol": -2.6}
{"distance_angstrom": 3.88, "interaction_energy_kcal_per_mol": -3.7}
{"distance_angstrom": 4.08, "interaction_energy_kcal_per_mol": -3.9}
{"distance_angstrom": 4.28, "interaction_energy_kcal_per_mol": -3.8}
{"distance_angstrom": 4.48, "interaction_energy_kcal_per_mol": -3.5}
{"distance_angstrom": 4.78, "interaction_energy_kcal_per_mol": -2.9}
{"distance_angstrom": 5.08, "interaction_energy_kcal_per_mol": -2.3}
{"distance_angstrom": 5.58, "interaction_energy_kcal_per_mol": -1.5}
{"distance_angstrom": 6.08, "interaction_energy_kcal_per_mol": -1.0}
{"distance_angstrom": 7.08, "interaction_energy_kcal_per_mol": -0.4}
{"distance_angstrom": 8.08, "interaction_energy_kcal_per_mol": -0.2}
{"distance_angstrom": 10.08, "interaction_energy_kcal_per_mol": -0.1}